**Calculated bonds broken and formed (isolated molecules, 298.15 K, bond dissociation enthalpies in kJ/mol, ±2 kJ/mol)**

CN1CCC(c2ccccc2)CC1=O + Br -> Brc1ccccc1 + CN1CCCCC1=O: ΔH 32.7 kJ/mol
  broken: C-C in CN1CCC(c2ccccc2)CC1=O 425.5, Br-H in Br 364.7
  formed: C-Br in Brc1ccccc1 343.3, C-H in CN1CCCCC1=O 414.2

CCBCOc1ccccc1 + Br -> CCBBr + COc1ccccc1: ΔH -77.5 kJ/mol
  broken: B-C in CCBCOc1ccccc1 416.0, Br-H in Br 364.7
  formed: B-Br in CCBBr 450.1, C-H in COc1ccccc1 408.1

OCc1cc(Br)no1 + Cl -> OC(Cl)c1cc(Br)no1 + [H][H]: ΔH 57.6 kJ/mol
  broken: C-H in OCc1cc(Br)no1 348.6, Cl-H in Cl 431.1
  formed: C-Cl in OC(Cl)c1cc(Br)no1 286.7, H-H in [H][H] 435.4